## Conformers, computed (isolated molecules, atoms numbered as in the SMILES, hydrogens last, ±0.1 kcal/mol)

### NCC(=O)CC(=O)Cc1ccccc1

conformer: shape, relative energy (kcal/mol)
- 1: H15-N1-C2-C3 -69°; N1-C2-C3-O4 -12°; C2-C3-C5-C6 -83°; C3-C5-C6-O7 131°; C5-C6-C8-C9 90°, 0.00
- 2: H15-N1-C2-C3 51°; N1-C2-C3-O4 -2°; C2-C3-C5-C6 -139°; C3-C5-C6-O7 -140°; C5-C6-C8-C9 31°, 0.27
- 3: H15-N1-C2-C3 52°; N1-C2-C3-O4 -4°; C2-C3-C5-C6 -101°; C3-C5-C6-O7 101°; C5-C6-C8-C9 -64°, 0.73
- 4: H15-N1-C2-C3 53°; N1-C2-C3-O4 -3°; C2-C3-C5-C6 -104°; C3-C5-C6-O7 102°; C5-C6-C8-C9 -62°, 0.75

### NCC(=O)CC(=O)Oc1ccccc1

- 1: H15-N1-C2-C3 80°; N1-C2-C3-O4 -170°; C2-C3-C5-C6 -73°; C3-C5-C6-O7 1°; C5-C6-O8-C9 179°, 0.00
- 2: H15-N1-C2-C3 69°; N1-C2-C3-O4 8°; C2-C3-C5-C6 82°; C3-C5-C6-O7 -21°; C5-C6-O8-C9 179°, 0.31
- 3: H15-N1-C2-C3 45°; N1-C2-C3-O4 -9°; C2-C3-C5-C6 -79°; C3-C5-C6-O7 8°; C5-C6-O8-C9 179°, 0.38
- 4: H15-N1-C2-C3 157°; N1-C2-C3-O4 151°; C2-C3-C5-C6 -44°; C3-C5-C6-O7 -30°; C5-C6-O8-C9 -179°, 0.40
- 5: H15-N1-C2-C3 -47°; N1-C2-C3-O4 8°; C2-C3-C5-C6 78°; C3-C5-C6-O7 -9°; C5-C6-O8-C9 179°, 0.40

### NCC(=O)CC(=O)c1ccccc1

- 1: H14-N1-C2-C3 68°; N1-C2-C3-O4 9°; C2-C3-C5-C6 80°; C3-C5-C6-O7 -92°; C5-C6-C8-C9 -11°, 0.00
- 2: H14-N1-C2-C3 71°; N1-C2-C3-O4 9°; C2-C3-C5-C6 81°; C3-C5-C6-O7 -90°; C5-C6-C8-C9 -13°, 0.00
- 3: H14-N1-C2-C3 -76°; N1-C2-C3-O4 -155°; C2-C3-C5-C6 68°; C3-C5-C6-O7 -89°; C5-C6-C8-C9 167°; hydrogen bond N1-H···O7 2.24 Å, 0.48
- 4: H14-N1-C2-C3 80°; N1-C2-C3-O4 -171°; C2-C3-C5-C6 -76°; C3-C5-C6-O7 4°; C5-C6-C8-C9 -3°, 0.55
- 5: H14-N1-C2-C3 47°; N1-C2-C3-O4 -9°; C2-C3-C5-C6 -79°; C3-C5-C6-O7 4°; C5-C6-C8-C9 1°, 0.72